Calculated reaction thermochemistry (isolated molecules, 298.15 K, machine-learned potential, ±3 kJ/mol)

reaction: reaction enthalpy (kJ/mol) | Gibbs energy of reaction (kJ/mol)
CS(=O)(=O)c1cscc1N + nitric acid (O[N+](=O)[O-]) ⇌ CS(=O)(=O)c1csc([N+](=O)[O-])c1N + water (O): -128.6 | -121.4
CS(=O)(=O)c1cscc1N + chlorine (ClCl) ⇌ CS(=O)(=O)c1c(N)csc1Cl + hydrogen chloride (Cl): -89.9 | -87.4
CS(=O)(=O)c1cscc1N + chlorine (ClCl) ⇌ CS(=O)(=O)c1csc(Cl)c1N + hydrogen chloride (Cl): -109.5 | -108.0
CS(=O)(=O)c1cscc1N + chlorine (ClCl) ⇌ Nc1cscc1S(=O)(=O)CCl + hydrogen chloride (Cl): -96.5 | -94.2
CS(=O)(=O)c1cscc1N + nitric acid (O[N+](=O)[O-]) ⇌ CS(=O)(=O)c1c(N)csc1[N+](=O)[O-] + water (O): -76.6 | -69.5